**Calculated conformers of COc1nnc2cc(C#N)ccc2n1 (gas phase, atoms numbered as in the SMILES, hydrogens last, from a machine-learned potential, ±0.004 eV)**

conformer: shape | ΔE (eV)
1: C1-O2-C3-N4 -180° | 0.000
2: C1-O2-C3-N4 1° | 0.053